A molecule relaxed and distorted, computed positions (Å). Atoms in the order of the SMILES, hydrogens last

O=[N+]([O-])c1ccc(C(F)F)o1

3.7 kcal/mol higher:
atom x y z
O1 -1.597 1.861 2.092
N2 -1.940 1.512 0.975
O3 -2.986 1.805 0.412
C4 -1.047 0.678 0.228
C5 -1.168 0.162 -1.020
C6 0.029 -0.585 -1.221
C7 0.754 -0.448 -0.079
C8 2.078 -0.966 0.360
F9 3.048 -0.556 -0.493
F10 2.084 -2.321 0.336
O11 0.103 0.328 0.826
H12 -1.930 0.293 -1.634
H13 0.316 -1.146 -2.092
H14 2.325 -0.629 1.365

Relaxed:
atom x y z
O1 -1.597 1.861 2.092
N2 -1.940 1.512 0.975
O3 -2.986 1.805 0.412
C4 -1.047 0.678 0.228
C5 -1.168 0.162 -1.020
C6 0.029 -0.585 -1.221
C7 0.754 -0.448 -0.079
C8 2.078 -0.966 0.360
F9 3.048 -0.556 -0.493
F10 2.084 -2.321 0.336
O11 0.103 0.328 0.826
H12 -1.996 0.305 -1.687
H13 0.316 -1.146 -2.092
H14 2.325 -0.629 1.365